Computed forces (±0.014 nN), one bond to hydrogen stretched or pressed. Atoms in the order of the SMILES, hydrogens last

molecule          bond    relaxed length (pm)  length (pm)  force on H, away from its neighbour (nN)  energy above the relaxed shape (zJ)
CC[C@H](CC=O)N=O  C2–H12  109.1                130.9        -6.212                                    83